# Bond dissociation enthalpies (computed, isolated molecules, 298.15 K, ±0.6 kcal/mol)

## C#Cc1noc(NCC(C2CCCS2)S(N)(=O)=O)n1

{"bond": "C-C", "radicals_formed": "[C]#C + NS(=O)(=O)C(CNc1n[c]no1)C1CCCS1", "bond_dissociation_enthalpy_kcal_per_mol": 142.2}
{"bond": "C-N", "radicals_formed": "C#Cc1n[c]on1 + [NH]CC(C1CCCS1)S(N)(=O)=O", "bond_dissociation_enthalpy_kcal_per_mol": 121.2}
{"bond": "C-N", "radicals_formed": "C#Cc1noc([NH])n1 + [CH2]C(C1CCCS1)S(N)(=O)=O", "bond_dissociation_enthalpy_kcal_per_mol": 84.6}
{"bond": "C-C", "radicals_formed": "C#Cc1noc(N[CH2])n1 + NS(=O)(=O)[CH]C1CCCS1", "bond_dissociation_enthalpy_kcal_per_mol": 86.0}
{"bond": "C-C", "radicals_formed": "C#Cc1noc(NC[CH]S(N)(=O)=O)n1 + [CH]1CCCS1", "bond_dissociation_enthalpy_kcal_per_mol": 84.9}
{"bond": "C-S", "radicals_formed": "C#Cc1noc(NC[CH]C2CCCS2)n1 + N[S](=O)=O", "bond_dissociation_enthalpy_kcal_per_mol": 75.0}
{"bond": "N-S", "radicals_formed": "C#Cc1noc(NCC(C2CCCS2)[S](=O)=O)n1 + [NH2] (amino radical)", "bond_dissociation_enthalpy_kcal_per_mol": 79.4}
{"bond": "C-H", "radicals_formed": "[C]#Cc1noc(NCC(C2CCCS2)S(N)(=O)=O)n1 + [H] (hydrogen atom)", "bond_dissociation_enthalpy_kcal_per_mol": 134.3}
{"bond": "N-H", "radicals_formed": "C#Cc1noc([N]CC(C2CCCS2)S(N)(=O)=O)n1 + [H] (hydrogen atom)", "bond_dissociation_enthalpy_kcal_per_mol": 98.4}
{"bond": "C-H", "radicals_formed": "C#Cc1noc(N[CH]C(C2CCCS2)S(N)(=O)=O)n1 + [H] (hydrogen atom)", "bond_dissociation_enthalpy_kcal_per_mol": 95.5}
{"bond": "C-H", "radicals_formed": "C#Cc1noc(NC[C](C2CCCS2)S(N)(=O)=O)n1 + [H] (hydrogen atom)", "bond_dissociation_enthalpy_kcal_per_mol": 97.9}
{"bond": "C-H", "radicals_formed": "C#Cc1noc(NCC([C]2CCCS2)S(N)(=O)=O)n1 + [H] (hydrogen atom)", "bond_dissociation_enthalpy_kcal_per_mol": 89.9}
{"bond": "C-H", "radicals_formed": "C#Cc1noc(NCC(C2[CH]CCS2)S(N)(=O)=O)n1 + [H] (hydrogen atom)", "bond_dissociation_enthalpy_kcal_per_mol": 99.9}
{"bond": "C-H", "radicals_formed": "C#Cc1noc(NCC(C2C[CH]CS2)S(N)(=O)=O)n1 + [H] (hydrogen atom)", "bond_dissociation_enthalpy_kcal_per_mol": 98.6}
{"bond": "C-H", "radicals_formed": "C#Cc1noc(NCC(C2CC[CH]S2)S(N)(=O)=O)n1 + [H] (hydrogen atom)", "bond_dissociation_enthalpy_kcal_per_mol": 92.2}
{"bond": "N-H", "radicals_formed": "C#Cc1noc(NCC(C2CCCS2)S([NH])(=O)=O)n1 + [H] (hydrogen atom)", "bond_dissociation_enthalpy_kcal_per_mol": 108.5}

## C#Cc1nsc(S(N)(=O)=O)c1C(S)Nc1nnsn1

{"bond": "C-C", "radicals_formed": "[C]#C + NS(=O)(=O)c1sn[c]c1C(S)Nc1nnsn1", "bond_dissociation_enthalpy_kcal_per_mol": 137.9}
{"bond": "C-S", "radicals_formed": "C#Cc1ns[c]c1C(S)Nc1nnsn1 + N[S](=O)=O", "bond_dissociation_enthalpy_kcal_per_mol": 88.6}
{"bond": "N-S", "radicals_formed": "C#Cc1nsc([S](=O)=O)c1C(S)Nc1nnsn1 + [NH2] (amino radical)", "bond_dissociation_enthalpy_kcal_per_mol": 80.6}
{"bond": "C-C", "radicals_formed": "C#Cc1[c]c(S(N)(=O)=O)sn1 + S[CH]Nc1nnsn1", "bond_dissociation_enthalpy_kcal_per_mol": 101.4}
{"bond": "C-S", "radicals_formed": "C#Cc1nsc(S(N)(=O)=O)c1[CH]Nc1nnsn1 + [SH] (sulfanyl radical)", "bond_dissociation_enthalpy_kcal_per_mol": 54.0}
{"bond": "C-N", "radicals_formed": "C#Cc1nsc(S(N)(=O)=O)c1[CH]S + [NH]c1nnsn1", "bond_dissociation_enthalpy_kcal_per_mol": 66.5}
{"bond": "C-N", "radicals_formed": "C#Cc1nsc(S(N)(=O)=O)c1C([NH])S + [c]1nnsn1", "bond_dissociation_enthalpy_kcal_per_mol": 106.5}
{"bond": "C-H", "radicals_formed": "[C]#Cc1nsc(S(N)(=O)=O)c1C(S)Nc1nnsn1 + [H] (hydrogen atom)", "bond_dissociation_enthalpy_kcal_per_mol": 133.2}
{"bond": "N-H", "radicals_formed": "C#Cc1nsc(S([NH])(=O)=O)c1C(S)Nc1nnsn1 + [H] (hydrogen atom)", "bond_dissociation_enthalpy_kcal_per_mol": 108.3}
{"bond": "C-H", "radicals_formed": "C#Cc1nsc(S(N)(=O)=O)c1[C](S)Nc1nnsn1 + [H] (hydrogen atom)", "bond_dissociation_enthalpy_kcal_per_mol": 84.7}
{"bond": "S-H", "radicals_formed": "C#Cc1nsc(S(N)(=O)=O)c1C([S])Nc1nnsn1 + [H] (hydrogen atom)", "bond_dissociation_enthalpy_kcal_per_mol": 86.7}
{"bond": "N-H", "radicals_formed": "C#Cc1nsc(S(N)(=O)=O)c1C(S)[N]c1nnsn1 + [H] (hydrogen atom)", "bond_dissociation_enthalpy_kcal_per_mol": 92.8}

## C#Cc1oc(F)nc1O

{"bond": "C-C", "radicals_formed": "[C]#C + Oc1[c]oc(F)n1", "bond_dissociation_enthalpy_kcal_per_mol": 148.9}
{"bond": "C-F", "radicals_formed": "C#Cc1o[c]nc1O + [F] (fluorine atom)", "bond_dissociation_enthalpy_kcal_per_mol": 131.1}
{"bond": "C-O", "radicals_formed": "C#Cc1[c]nc(F)o1 + [OH] (hydroxyl radical)", "bond_dissociation_enthalpy_kcal_per_mol": 119.6}
{"bond": "C-H", "radicals_formed": "[C]#Cc1oc(F)nc1O + [H] (hydrogen atom)", "bond_dissociation_enthalpy_kcal_per_mol": 120.6}
{"bond": "O-H", "radicals_formed": "C#Cc1oc(F)nc1[O] + [H] (hydrogen atom)", "bond_dissociation_enthalpy_kcal_per_mol": 78.2}

## C#Cc1oc(OCC)c(C#N)c1C(N)SC

{"bond": "C-C", "radicals_formed": "[C]#C + CCOc1o[c]c(C(N)SC)c1C#N", "bond_dissociation_enthalpy_kcal_per_mol": 148.7}
{"bond": "C-O", "radicals_formed": "C#Cc1o[c]c(C#N)c1C(N)SC + CC[O]", "bond_dissociation_enthalpy_kcal_per_mol": 112.2}
{"bond": "C-O", "radicals_formed": "C#Cc1oc([O])c(C#N)c1C(N)SC + [CH2]C (ethyl radical)", "bond_dissociation_enthalpy_kcal_per_mol": 48.2}
{"bond": "C-C", "radicals_formed": "C#Cc1oc(O[CH2])c(C#N)c1C(N)SC + [CH3] (methyl radical)", "bond_dissociation_enthalpy_kcal_per_mol": 92.2}
{"bond": "C-C", "radicals_formed": "C#Cc1oc(OCC)[c]c1C(N)SC + [C]#N", "bond_dissociation_enthalpy_kcal_per_mol": 142.4}
{"bond": "C-C", "radicals_formed": "C#Cc1[c]c(C#N)c(OCC)o1 + CS[CH]N", "bond_dissociation_enthalpy_kcal_per_mol": 103.0}
{"bond": "C-N", "radicals_formed": "C#Cc1oc(OCC)c(C#N)c1[CH]SC + [NH2] (amino radical)", "bond_dissociation_enthalpy_kcal_per_mol": 70.1}
{"bond": "C-S", "radicals_formed": "C#Cc1oc(OCC)c(C#N)c1[CH]N + C[S]", "bond_dissociation_enthalpy_kcal_per_mol": 52.1}
{"bond": "C-S", "radicals_formed": "C#Cc1oc(OCC)c(C#N)c1C(N)[S] + [CH3] (methyl radical)", "bond_dissociation_enthalpy_kcal_per_mol": 74.0}
{"bond": "C-H", "radicals_formed": "[C]#Cc1oc(OCC)c(C#N)c1C(N)SC + [H] (hydrogen atom)", "bond_dissociation_enthalpy_kcal_per_mol": 120.0}
{"bond": "C-H", "radicals_formed": "C#Cc1oc(O[CH]C)c(C#N)c1C(N)SC + [H] (hydrogen atom)", "bond_dissociation_enthalpy_kcal_per_mol": 98.0}
{"bond": "C-H", "radicals_formed": "C#Cc1oc(OC[CH2])c(C#N)c1C(N)SC + [H] (hydrogen atom)", "bond_dissociation_enthalpy_kcal_per_mol": 103.3}
{"bond": "C-H", "radicals_formed": "C#Cc1oc(OCC)c(C#N)c1[C](N)SC + [H] (hydrogen atom)", "bond_dissociation_enthalpy_kcal_per_mol": 78.3}
{"bond": "N-H", "radicals_formed": "C#Cc1oc(OCC)c(C#N)c1C([NH])SC + [H] (hydrogen atom)", "bond_dissociation_enthalpy_kcal_per_mol": 101.1}
{"bond": "C-H", "radicals_formed": "C#Cc1oc(OCC)c(C#N)c1C(N)S[CH2] + [H] (hydrogen atom)", "bond_dissociation_enthalpy_kcal_per_mol": 93.9}